Electron affinities of radicals, calculated (gas phase, 298.15 K, machine-learned potential, ±2 kJ/mol)

radical: anion; electron affinity (kJ/mol)
[CH2]C(=O)OC(C)CC#CC: [CH2-]C(=O)OC(C)CC#CC; 178.7
[CH2]C(=O)OC(C#CC)Cc1ccco1: [CH2-]C(=O)OC(C#CC)Cc1ccco1; 195.0